Bonds broken and formed, calculated (isolated molecules, 298.15 K, bond dissociation enthalpies in kJ/mol, from a machine-learned potential, ±1.9 kJ/mol)

C=C(C)CO + O → C=C(C)C(O)O + [H][H]: ΔH 46.2 kJ/mol
  broken: C-H in C=C(C)CO 341.3, O-H in O 496.4
  formed: C-O in C=C(C)C(O)O 356.1, H-H in [H][H] 435.4

CC#CCOC=CS + N → NC=CS + CC#CCO: ΔH -10.7 kJ/mol
  broken: C-O in CC#CCOC=CS 420.7, N-H in N 448.6
  formed: C-N in NC=CS 436.7, O-H in CC#CCO 443.3